## Conformers (calculated, gas phase, atoms numbered as in the SMILES, hydrogens last, ±0.004 eV)

### C=C[C@H](CC(C)=O)S/C=C\OC

conformer	shape	ΔE (eV)
1	C1-C2-C3-C4 8°; C2-C3-C4-C5 -179°; C3-C4-C5-C6 -45°; C2-C3-S8-C9 71°; C3-S8-C9-C10 114°	0.000
2	C1-C2-C3-C4 -129°; C2-C3-C4-C5 177°; C3-C4-C5-C6 -46°; C2-C3-S8-C9 -67°; C3-S8-C9-C10 -57°	0.016
3	C1-C2-C3-C4 -123°; C2-C3-C4-C5 74°; C3-C4-C5-C6 -158°; C2-C3-S8-C9 -56°; C3-S8-C9-C10 -46°	0.016

### C[C@H]1Cc2snc(C#Cc3nnnn3[P@](C)CCl)c21

conformer	shape	ΔE (eV)
1	N13-N14-P15-C16 46°; N14-P15-C17-Cl18 174°	0.000
2	N13-N14-P15-C16 49°; N14-P15-C17-Cl18 174°	0.001
3	N13-N14-P15-C16 -14°; N14-P15-C17-Cl18 48°	0.003
4	N13-N14-P15-C16 -129°; N14-P15-C17-Cl18 178°	0.024

### CSc1cc(C(=O)O)[nH]n1

conformer	shape	ΔE (eV)
1	C1-S2-C3-C4 -180°; C4-C5-C6-O7 -180°; C5-C6-O8-H15 180°	0.000
2	C1-S2-C3-C4 -179°; C4-C5-C6-O7 0°; C5-C6-O8-H15 180°	0.043
3	C1-S2-C3-C4 179°; C4-C5-C6-O7 -180°; C5-C6-O8-H15 0°	0.197

### C=C[C@H](N/C=C/Cl)c1ccc(C)cc1

conformer	shape	ΔE (eV)
1	C1-C2-C3-N4 -116°; C2-C3-N4-C5 165°; C3-N4-C5-C6 15°; C2-C3-C8-C9 -88°	0.000
2	C1-C2-C3-N4 6°; C2-C3-N4-C5 83°; C3-N4-C5-C6 -18°; C2-C3-C8-C9 -130°	0.005
3	C1-C2-C3-N4 124°; C2-C3-N4-C5 171°; C3-N4-C5-C6 -8°; C2-C3-C8-C9 -89°	0.022
4	C1-C2-C3-N4 125°; C2-C3-N4-C5 172°; C3-N4-C5-C6 -8°; C2-C3-C8-C9 -88°	0.023
5	C1-C2-C3-N4 -132°; C2-C3-N4-C5 78°; C3-N4-C5-C6 -14°; C2-C3-C8-C9 -113°	0.040

### C=C[C@H](N/C=C\Cl)c1ccc(C)cc1

conformer	shape	ΔE (eV)
1	C1-C2-C3-N4 125°; C2-C3-N4-C5 173°; C3-N4-C5-C6 148°; C2-C3-C8-C9 94°	0.000
2	C1-C2-C3-N4 -120°; C2-C3-N4-C5 177°; C3-N4-C5-C6 -152°; C2-C3-C8-C9 -96°	0.003
3	C1-C2-C3-N4 -121°; C2-C3-N4-C5 64°; C3-N4-C5-C6 151°; C2-C3-C8-C9 76°	0.007
4	C1-C2-C3-N4 2°; C2-C3-N4-C5 -75°; C3-N4-C5-C6 151°; C2-C3-C8-C9 -160°	0.027
5	C1-C2-C3-N4 -6°; C2-C3-N4-C5 169°; C3-N4-C5-C6 148°; C2-C3-C8-C9 -125°	0.033

### CCCNS(=O)(=O)CC=O

conformer	shape	ΔE (eV)
1	C1-C2-C3-N4 66°; C2-C3-N4-S5 -152°; C3-N4-S5-O6 -178°; N4-S5-C8-C9 -65°; S5-C8-C9-O10 86°	0.000
2	C1-C2-C3-N4 62°; C2-C3-N4-S5 156°; C3-N4-S5-O6 177°; N4-S5-C8-C9 64°; S5-C8-C9-O10 -85°	0.004
3	C1-C2-C3-N4 179°; C2-C3-N4-S5 85°; C3-N4-S5-O6 -20°; N4-S5-C8-C9 60°; S5-C8-C9-O10 -128°	0.032
4	C1-C2-C3-N4 -64°; C2-C3-N4-S5 167°; C3-N4-S5-O6 158°; N4-S5-C8-C9 -55°; S5-C8-C9-O10 130°	0.034
5	C1-C2-C3-N4 -180°; C2-C3-N4-S5 172°; C3-N4-S5-O6 24°; N4-S5-C8-C9 -57°; S5-C8-C9-O10 128°	0.042